Computed conformers (isolated molecules, atoms numbered as in the SMILES, hydrogens last, ±0.4 kJ/mol):

COC(=O)BCC(C)C

conformer	shape	energy above the lowest (kJ/mol)
1	C1-O2-C3-O4 0°; O2-C3-B5-C6 -88°; C3-B5-C6-C7 -161°; B5-C6-C7-C8 -171°	0.0
2	C1-O2-C3-O4 1°; O2-C3-B5-C6 -94°; C3-B5-C6-C7 170°; B5-C6-C7-C8 171°	0.3
3	C1-O2-C3-O4 0°; O2-C3-B5-C6 -180°; C3-B5-C6-C7 -179°; B5-C6-C7-C8 62°	12.3
4	C1-O2-C3-O4 0°; O2-C3-B5-C6 1°; C3-B5-C6-C7 180°; B5-C6-C7-C8 -62°	13.8

C[C@H]([C@](CCl)(c1nnsn1)S(=O)(=O)c1ccccc1)S(N)(=O)=O

conformer	shape	energy above the lowest (kJ/mol)
1	C1-C2-C3-C4 -52°; C2-C3-C4-Cl5 -72°; C2-C3-C6-N7 -38°; C2-C3-S11-O12 -91°; C3-S11-C14-C15 90°	0.0
2	C1-C2-C3-C4 -48°; C2-C3-C4-Cl5 -62°; C2-C3-C6-N7 -40°; C2-C3-S11-O12 -90°; C3-S11-C14-C15 -91°	0.3
3	C1-C2-C3-C4 -51°; C2-C3-C4-Cl5 -66°; C2-C3-C6-N7 147°; C2-C3-S11-O12 -89°; C3-S11-C14-C15 -92°	4.3
4	C1-C2-C3-C4 -75°; C2-C3-C4-Cl5 58°; C2-C3-C6-N7 144°; C2-C3-S11-O12 -81°; C3-S11-C14-C15 -93°	4.8
5	C1-C2-C3-C4 -57°; C2-C3-C4-Cl5 -77°; C2-C3-C6-N7 -34°; C2-C3-S11-O12 -91°; C3-S11-C14-C15 -90°	7.6

NC(=O)[C@H](Br)CC(=O)O

conformer	shape	energy above the lowest (kJ/mol)
1	H10-N1-C2-O3 -11°; N1-C2-C4-Br5 -10°; C2-C4-C6-C7 61°; C4-C6-C7-O8 -11°; C6-C7-O9-H15 178°	0.0
2	H10-N1-C2-O3 -10°; N1-C2-C4-Br5 -66°; C2-C4-C6-C7 -68°; C4-C6-C7-O8 -21°; C6-C7-O9-H15 179°	0.2
3	H10-N1-C2-O3 -2°; N1-C2-C4-Br5 -16°; C2-C4-C6-C7 -161°; C4-C6-C7-O8 23°; C6-C7-O9-H15 -177°	0.3
4	H10-N1-C2-O3 -10°; N1-C2-C4-Br5 -55°; C2-C4-C6-C7 -63°; C4-C6-C7-O8 153°; C6-C7-O9-H15 -180°	5.4
5	H10-N1-C2-O3 -168°; N1-C2-C4-Br5 -47°; C2-C4-C6-C7 -81°; C4-C6-C7-O8 -109°; C6-C7-O9-H15 -5°; hydrogen bond O9-H···O3 1.75 Å	6.4

CSc1ccc(Cc2ccccc2)nc1

conformer	shape	energy above the lowest (kJ/mol)
1	C1-S2-C3-C4 177°; C5-C6-C7-C8 -77°; C6-C7-C8-C9 116°	0.0
2	C1-S2-C3-C4 178°; C5-C6-C7-C8 -92°; C6-C7-C8-C9 -65°	0.2
3	C1-S2-C3-C4 179°; C5-C6-C7-C8 -58°; C6-C7-C8-C9 -61°	0.5
4	C1-S2-C3-C4 3°; C5-C6-C7-C8 -71°; C6-C7-C8-C9 117°	1.1
5	C1-S2-C3-C4 84°; C5-C6-C7-C8 -84°; C6-C7-C8-C9 -64°	2.2

C[C@H]1CCC[C@H]1Cc1ccccc1

conformer	shape	energy above the lowest (kJ/mol)
1	C5-C6-C7-C8 -177°; C6-C7-C8-C9 -114°	0.0
2	C5-C6-C7-C8 -66°; C6-C7-C8-C9 -80°	0.2
3	C5-C6-C7-C8 -67°; C6-C7-C8-C9 -79°	2.1
4	C5-C6-C7-C8 -164°; C6-C7-C8-C9 -126°	7.0
5	C5-C6-C7-C8 49°; C6-C7-C8-C9 -82°	10.7

C[C@H]1CCC[C@@H]1Cc1ccccc1

conformer	shape	energy above the lowest (kJ/mol)
1	C5-C6-C7-C8 63°; C6-C7-C8-C9 -100°	0.0
2	C5-C6-C7-C8 -178°; C6-C7-C8-C9 -74°	0.7
3	C5-C6-C7-C8 -59°; C6-C7-C8-C9 -90°	2.2
4	C5-C6-C7-C8 171°; C6-C7-C8-C9 -62°	4.1
5	C5-C6-C7-C8 -179°; C6-C7-C8-C9 -73°	5.1